**Geometry (computed, isolated molecules, Å, at the energy minimum)**

33
C13H15NO4
C -3.760 0.655 -0.664
H 0.744 0.411 -1.953
H -4.045 -0.937 0.758
C -2.032 -0.253 0.771
H -0.002 1.210 2.534
H -4.785 0.654 -1.007
C -3.353 -0.232 0.320
H 2.590 -1.468 1.419
O 3.478 1.394 0.284
H -0.649 -1.544 1.936
H 0.913 -2.551 0.282
O 0.441 0.476 2.097
H 1.054 -1.975 -2.603
C -1.097 0.652 0.235
N 3.566 0.171 0.990
C -1.705 -1.305 1.781
H -0.352 -1.666 -0.598
C 1.587 -0.089 -1.478
O -2.565 -1.902 2.391
C -2.836 1.540 -1.206
H 1.767 2.014 0.467
C 0.713 -1.717 -0.389
C 1.274 -0.325 0.026
O 0.799 2.015 0.421
C 0.353 0.722 0.705
C 2.523 -0.549 0.849
H -3.136 2.239 -1.974
H 2.510 -2.071 -1.595
C -1.521 1.539 -0.755
C 1.527 -1.614 -1.694
H 4.305 1.822 0.517
H -0.812 2.249 -1.152
H 2.506 0.436 -1.717

Structure: O=Cc1ccccc1C(O)(O)C1(/C=N\O)CCC1

30
C9H14BrNO5
H 1.649 1.288 1.090
N -1.758 -1.133 -1.802
C -1.787 0.312 -1.428
O -2.058 -1.934 -0.931
C 0.012 2.258 2.075
H 0.723 -4.119 -1.427
C 0.999 -1.491 0.410
H 1.258 3.385 -0.130
C 0.622 1.577 0.857
H -1.002 2.599 1.875
O -1.468 -1.407 -2.953
H -0.356 2.870 -0.590
H -1.053 0.810 -2.053
H -2.793 0.664 -1.639
H 0.652 -0.634 2.432
H 0.884 -2.448 -2.012
H 0.616 3.124 2.344
C 1.176 -3.153 -1.237
C -0.077 0.259 0.518
O 0.666 -0.468 -0.513
H 2.261 -3.242 -1.194
H -0.745 -1.497 1.703
H -0.024 1.593 2.937
C 0.139 -0.894 1.514
H 1.067 2.016 -1.224
O -2.378 0.795 0.828
Br 2.963 -1.373 0.805
C 0.647 2.511 -0.349
O 0.671 -2.737 0.035
C -1.507 0.470 0.061

Structure: CO[C@]1(Br)C[C@@](C(=O)C[N+](=O)[O-])(C(C)C)O1

17
C6H8O3
C 0.560 2.259 0.312
H -0.351 0.001 1.325
C 1.050 0.914 0.039
C -0.568 -0.865 -0.623
O 1.627 1.696 1.087
H 1.865 -0.964 1.877
H 1.702 0.769 -0.816
H -2.230 -1.651 -2.266
C -1.894 -0.740 -0.632
C 1.272 -1.316 1.016
H -2.435 -0.242 0.160
C 0.272 -0.309 0.480
O 1.454 -2.410 0.541
H 0.852 3.077 -0.333
O -2.740 -1.202 -1.588
H -0.376 2.377 0.843
H -0.062 -1.394 -1.422

Structure: O=C[C@H](/C=C/O)[C@H]1CO1

17
C6H8O3
H -3.020 0.118 -0.551
H -0.945 -1.763 -0.656
O 2.185 2.010 0.154
C 1.123 -0.524 0.375
H 0.634 0.095 -1.576
H -1.325 1.710 -0.091
C 0.470 0.471 -0.555
H 0.742 2.593 -1.119
C 0.467 -1.056 1.563
H -0.531 -0.719 1.808
O -1.830 -1.471 -0.940
O 0.548 -1.842 0.356
C 1.195 1.798 -0.501
C -1.980 -0.174 -0.612
C -1.008 0.717 -0.380
H 1.071 -1.434 2.375
H 2.205 -0.526 0.350

Structure: O=C[C@H](/C=C\O)[C@H]1CO1

17
C6H8O3
H -1.304 -1.773 0.824
H 1.292 0.615 2.319
H -0.909 1.497 -0.344
H 2.282 -0.030 -0.639
C 0.515 -0.568 0.605
H 1.131 -1.450 0.812
O -0.657 0.184 2.577
H -0.556 -0.695 -2.000
O -1.743 -0.080 -0.342
C 1.299 0.306 -0.344
C -1.239 -1.076 -1.252
C 0.369 0.135 1.949
C 0.938 1.521 -0.781
H 1.628 2.112 -1.369
H -1.986 -1.783 -1.585
C -0.831 -1.071 0.149
O -0.229 2.156 -0.580

Structure: O=C[C@H](/C=C\O)[C@@H]1CO1

27
C7H14O5S
H -1.591 -1.393 0.850
H -1.586 1.091 3.790
S -0.364 -0.420 2.567
O 0.876 1.967 -1.824
H 2.928 -0.101 -2.678
C -0.550 -1.076 0.917
H -2.445 -0.382 -1.537
H 3.744 0.807 -1.417
O -0.433 -0.892 -1.474
C 1.295 0.140 -0.342
O -0.595 -1.529 3.447
C -1.692 0.719 2.773
H 0.077 -1.967 0.921
O -0.981 0.966 -0.177
C 1.629 1.071 -1.486
H -0.593 1.600 -0.806
H -1.832 -1.461 -2.804
C -0.194 -0.182 -0.270
H 1.609 0.618 0.587
C 2.950 0.860 -2.162
H 1.856 -0.788 -0.443
C -1.786 -1.222 -1.746
O 0.871 0.307 2.657
H -2.109 -2.095 -1.176
H 3.145 1.658 -2.870
H -1.595 1.515 2.043
H -2.633 0.188 2.661

Structure: CO[C@](O)(CC(C)=O)CS(C)(=O)=O